# Enthalpies of homolysis (computed, isolated molecules, 298.15 K, some bonds left out, from a machine-learned potential, ±0.5 kcal/mol)

## C=CCC(=O)N(C)CCc1ccccc1

| bond | radicals formed | enthalpy of homolysis (kcal/mol) |
| --- | --- | --- |
| C-C | [CH]=C + [CH2]C(=O)N(C)CCc1ccccc1 | 97.5 |
| C-C | [CH2]C=C + CN([C]=O)CCc1ccccc1 | 71.2 |
| C-N | C=CC[C]=O + C[N]CCc1ccccc1 | 92.3 |
| C-N | C=CCC(=O)[N]CCc1ccccc1 + [CH3] | 90.9 |
| C-N | C=CCC(=O)[N]C + [CH2]Cc1ccccc1 | 92.9 |
| C-C | [CH2]N(C)C(=O)CC=C + [CH2]c1ccccc1 | 71.7 |
| C-C | [CH2]CN(C)C(=O)CC=C + [c]1ccccc1 | 105.3 |
| C-H | [CH]=CCC(=O)N(C)CCc1ccccc1 + [H] | 111.4 |
| C-H | C=[C]CC(=O)N(C)CCc1ccccc1 + [H] | 109.1 |
| C-H | C=C[CH]C(=O)N(C)CCc1ccccc1 + [H] | 82.6 |
| C-H | [CH2]N(CCc1ccccc1)C(=O)CC=C + [H] | 93.1 |
| C-H | C=CCC(=O)N(C)[CH]Cc1ccccc1 + [H] | 96.4 |
| C-H | C=CCC(=O)N(C)C[CH]c1ccccc1 + [H] | 89.8 |
| C-H | C=CCC(=O)N(C)CCc1[c]cccc1 + [H] | 112.7 |
| C-H | C=CCC(=O)N(C)CCc1c[c]ccc1 + [H] | 112.8 |
| C-H | C=CCC(=O)N(C)CCc1cc[c]cc1 + [H] | 113.2 |

## C=CCC(=O)N(C)CN(C)C

| bond | radicals formed | enthalpy of homolysis (kcal/mol) |
| --- | --- | --- |
| C-C | [CH]=C + [CH2]C(=O)N(C)CN(C)C | 96.5 |
| C-C | [CH2]C=C + CN(C)CN(C)[C]=O | 69.5 |
| C-N | C=CC[C]=O + C[N]CN(C)C | 90.5 |
| C-N | C=CCC(=O)[N]CN(C)C + [CH3] | 88.3 |
| C-N | C=CCC(=O)[N]C + [CH2]N(C)C | 84.4 |
| C-N | [CH2]N(C)C(=O)CC=C + C[N]C | 73.9 |
| C-N | C=CCC(=O)N(C)C[N]C + [CH3] | 79.3 |
| C-H | [CH]=CCC(=O)N(C)CN(C)C + [H] | 110.9 |
| C-H | C=[C]CC(=O)N(C)CN(C)C + [H] | 107.7 |
| C-H | C=C[CH]C(=O)N(C)CN(C)C + [H] | 81.9 |
| C-H | [CH2]N(CN(C)C)C(=O)CC=C + [H] | 93.6 |
| C-H | C=CCC(=O)N(C)[CH]N(C)C + [H] | 90.7 |
| C-H | [CH2]N(C)CN(C)C(=O)CC=C + [H] | 93.0 |

## C=CCC(=O)N(C)COC

| bond | radicals formed | enthalpy of homolysis (kcal/mol) |
| --- | --- | --- |
| C-C | [CH]=C + [CH2]C(=O)N(C)COC | 96.5 |
| C-C | [CH2]C=C + COCN(C)[C]=O | 69.8 |
| C-N | C=CC[C]=O + C[N]COC | 91.5 |
| C-N | C=CCC(=O)[N]COC + [CH3] | 90.2 |
| C-N | C=CCC(=O)[N]C + [CH2]OC | 90.7 |
| C-O | [CH2]N(C)C(=O)CC=C + C[O] | 81.2 |
| C-O | C=CCC(=O)N(C)C[O] + [CH3] | 84.4 |
| C-H | [CH]=CCC(=O)N(C)COC + [H] | 111.4 |
| C-H | C=[C]CC(=O)N(C)COC + [H] | 109.1 |
| C-H | C=C[CH]C(=O)N(C)COC + [H] | 81.9 |
| C-H | [CH2]N(COC)C(=O)CC=C + [H] | 93.8 |
| C-H | C=CCC(=O)N(C)[CH]OC + [H] | 94.9 |
| C-H | [CH2]OCN(C)C(=O)CC=C + [H] | 96.5 |

## C=CCC(=O)N(C)COC(C)=O

| bond | radicals formed | enthalpy of homolysis (kcal/mol) |
| --- | --- | --- |
| C-C | [CH]=C + [CH2]C(=O)N(C)COC(C)=O | 96.6 |
| C-C | [CH2]C=C + CC(=O)OCN(C)[C]=O | 70.9 |
| C-N | C=CC[C]=O + C[N]COC(C)=O | 90.9 |
| C-N | C=CCC(=O)[N]COC(C)=O + [CH3] | 90.7 |
| C-N | C=CCC(=O)[N]C + [CH2]OC(C)=O | 91.8 |
| C-O | [CH2]N(C)C(=O)CC=C + CC([O])=O | 82.7 |
| C-O | C=CCC(=O)N(C)C[O] + C[C]=O | 98.9 |
| C-C | C=CCC(=O)N(C)CO[C]=O + [CH3] | 93.9 |
| C-H | [CH]=CCC(=O)N(C)COC(C)=O + [H] | 110.8 |
| C-H | C=[C]CC(=O)N(C)COC(C)=O + [H] | 107.6 |
| C-H | C=C[CH]C(=O)N(C)COC(C)=O + [H] | 82.1 |
| C-H | [CH2]N(COC(C)=O)C(=O)CC=C + [H] | 94.5 |
| C-H | C=CCC(=O)N(C)[CH]OC(C)=O + [H] | 95.7 |
| C-H | [CH2]C(=O)OCN(C)C(=O)CC=C + [H] | 98.0 |

## C=CCC(=O)N(C)CS

| bond | radicals formed | enthalpy of homolysis (kcal/mol) |
| --- | --- | --- |
| C-C | [CH]=C + [CH2]C(=O)N(C)CS | 97.0 |
| C-C | [CH2]C=C + CN([C]=O)CS | 71.8 |
| C-N | C=CC[C]=O + C[N]CS | 91.9 |
| C-N | C=CCC(=O)[N]CS + [CH3] | 90.3 |
| C-N | C=CCC(=O)[N]C + [CH2]S | 85.9 |
| C-S | [CH2]N(C)C(=O)CC=C + [SH] | 68.5 |
| C-H | [CH]=CCC(=O)N(C)CS + [H] | 111.3 |
| C-H | C=[C]CC(=O)N(C)CS + [H] | 107.6 |
| C-H | C=C[CH]C(=O)N(C)CS + [H] | 82.4 |
| C-H | [CH2]N(CS)C(=O)CC=C + [H] | 93.7 |
| C-H | C=CCC(=O)N(C)[CH]S + [H] | 94.0 |
| S-H | C=CCC(=O)N(C)C[S] + [H] | 88.5 |

## C=CCC(=O)N(C)CS(C)(=O)=O

| bond | radicals formed | enthalpy of homolysis (kcal/mol) |
| --- | --- | --- |
| C-C | [CH]=C + [CH2]C(=O)N(C)CS(C)(=O)=O | 96.3 |
| C-C | [CH2]C=C + CN([C]=O)CS(C)(=O)=O | 72.1 |
| C-N | C=CC[C]=O + C[N]CS(C)(=O)=O | 91.7 |
| C-N | C=CCC(=O)[N]CS(C)(=O)=O + [CH3] | 92.2 |
| C-N | C=CCC(=O)[N]C + [CH2]S(C)(=O)=O | 94.0 |
| C-S | [CH2]N(C)C(=O)CC=C + C[S](=O)=O | 64.7 |
| C-S | C=CCC(=O)N(C)C[S](=O)=O + [CH3] | 70.9 |
| C-H | [CH]=CCC(=O)N(C)CS(C)(=O)=O + [H] | 111.2 |
| C-H | C=[C]CC(=O)N(C)CS(C)(=O)=O + [H] | 108.9 |
| C-H | C=C[CH]C(=O)N(C)CS(C)(=O)=O + [H] | 81.5 |
| C-H | [CH2]N(CS(C)(=O)=O)C(=O)CC=C + [H] | 94.7 |
| C-H | C=CCC(=O)N(C)[CH]S(C)(=O)=O + [H] | 97.1 |

## C=CCC(=O)N(C)CSC

| bond | radicals formed | enthalpy of homolysis (kcal/mol) |
| --- | --- | --- |
| C-C | [CH]=C + [CH2]C(=O)N(C)CSC | 96.6 |
| C-C | [CH2]C=C + CSCN(C)[C]=O | 70.2 |
| C-N | C=CC[C]=O + C[N]CSC | 91.2 |
| C-N | C=CCC(=O)[N]CSC + [CH3] | 89.2 |
| C-N | C=CCC(=O)[N]C + [CH2]SC | 84.0 |
| C-S | [CH2]N(C)C(=O)CC=C + C[S] | 66.4 |
| C-S | C=CCC(=O)N(C)C[S] + [CH3] | 74.6 |
| C-H | [CH]=CCC(=O)N(C)CSC + [H] | 111.1 |
| C-H | C=[C]CC(=O)N(C)CSC + [H] | 107.4 |
| C-H | C=C[CH]C(=O)N(C)CSC + [H] | 85.2 |
| C-H | [CH2]N(CSC)C(=O)CC=C + [H] | 93.6 |
| C-H | C=CCC(=O)N(C)[CH]SC + [H] | 92.1 |
| C-H | [CH2]SCN(C)C(=O)CC=C + [H] | 93.8 |

## C=CCC(=O)N(C)C[N+](=O)[O-]

| bond | radicals formed | enthalpy of homolysis (kcal/mol) |
| --- | --- | --- |
| C-C | [CH]=C + [CH2]C(=O)N(C)C[N+](=O)[O-] | 96.7 |
| C-C | [CH2]C=C + CN([C]=O)C[N+](=O)[O-] | 72.7 |
| C-N | C=CC[C]=O + C[N]C[N+](=O)[O-] | 94.2 |
| C-N | C=CCC(=O)[N]C[N+](=O)[O-] + [CH3] | 92.6 |
| C-N | C=CCC(=O)[N]C + [CH2][N+](=O)[O-] | 92.1 |
| C-H | [CH]=CCC(=O)N(C)C[N+](=O)[O-] + [H] | 111.2 |
| C-H | C=[C]CC(=O)N(C)C[N+](=O)[O-] + [H] | 107.9 |
| C-H | C=C[CH]C(=O)N(C)C[N+](=O)[O-] + [H] | 82.1 |
| C-H | [CH2]N(C[N+](=O)[O-])C(=O)CC=C + [H] | 95.1 |
| C-H | C=CCC(=O)N(C)[CH][N+](=O)[O-] + [H] | 93.9 |
| C-N | [CH2]N(C)C(=O)CC=C + O=[N+][O-] | 54.6 |